A molecule relaxed and distorted, computed positions (Å). Atoms in the order of the SMILES, hydrogens last

**FC(F)(F)c1cccc(C2CCC2)c1**

0.51 eV higher:
atom x y z
F1 3.51 -1.67 0.84
C2 3.01 -1.63 -0.34
F3 3.41 -0.50 -0.93
F4 3.42 -2.68 -1.04
C5 1.45 -1.62 -0.31
C6 0.78 -2.76 -0.34
C7 -0.62 -2.74 -0.27
C8 -1.28 -1.55 -0.06
C9 -0.60 -0.31 -0.01
C10 -1.30 0.93 0.18
C11 -1.08 2.12 -0.81
C12 -1.25 3.08 0.41
C13 -0.91 1.94 1.33
C14 0.81 -0.38 -0.12
H15 1.26 -3.71 -0.45
H16 -1.22 -3.70 -0.27
H17 -2.38 -1.53 0.03
H18 -2.42 0.76 0.28
H19 -1.74 2.20 -1.65
H20 -0.05 2.13 -1.18
H21 -0.59 3.99 0.37
H22 -2.26 3.40 0.48
H23 0.19 1.90 1.54
H24 -1.41 1.87 2.27
H25 1.34 0.52 -0.07

Relaxed:
atom x y z
F1 3.51 -1.67 0.86
C2 2.95 -1.61 -0.36
F3 3.43 -0.50 -0.94
F4 3.41 -2.66 -1.04
C5 1.45 -1.59 -0.28
C6 0.75 -2.79 -0.33
C7 -0.63 -2.76 -0.21
C8 -1.30 -1.55 -0.04
C9 -0.60 -0.35 0.01
C10 -1.32 0.95 0.19
C11 -1.07 2.12 -0.80
C12 -1.24 3.10 0.38
C13 -0.90 1.92 1.32
C14 0.79 -0.38 -0.11
H15 1.27 -3.72 -0.47
H16 -1.20 -3.68 -0.25
H17 -2.38 -1.54 0.05
H18 -2.39 0.77 0.26
H19 -1.74 2.21 -1.66
H20 -0.04 2.11 -1.16
H21 -0.60 3.97 0.41
H22 -2.27 3.41 0.49
H23 0.17 1.86 1.51
H24 -1.43 1.85 2.27
H25 1.37 0.53 -0.08